Electron affinities of radicals (computed, gas phase, 298.15 K, ±0.02 eV):

| radical | anion | electron affinity (eV) |
| --- | --- | --- |
| [CH2]C(=O)NC1CCN(C(C)C)CC1 | [CH2-]C(=O)NC1CCN(C(C)C)CC1 | 1.505 |
| O=C[C]1CNC(F)C1 | O=C[C-]1CNC(F)C1 | 1.777 |
| C[CH]C(=O)C=CCC(C)(C)C | C[CH-]C(=O)C=CCC(C)(C)C | 1.820 |
| [CH2]C(=O)NCC(=C)O | C=C(O)CNC([CH2-])=O | 2.186 |
| C=CCC1[C](Cc2ccccc2)C(=O)NC1=O | C=CCC1C(=O)NC(=O)[C-]1Cc1ccccc1 | 2.200 |
| C=CC[C]1C(=O)NC(=O)C1Cc1ccccc1 | C=CC[C-]1C(=O)NC(=O)C1Cc1ccccc1 | 2.208 |
| C=C([O])CNC(C)=O | C=C([O-])CNC(C)=O | 2.346 |
| CC(=O)[N]C1CCN(C(C)C)CC1 | CC(=O)[N-]C1CCN(C(C)C)CC1 | 2.733 |
| C=C(O)C[N]C(C)=O | C=C(O)C[N-]C(C)=O | 3.322 |
| C=CCC1C(=O)[N]C(=O)C1Cc1ccccc1 | C=CCC1C(=O)[N-]C(=O)C1Cc1ccccc1 | 4.179 |